**Heats of reaction, computed (gas phase, 298.15 K, from a machine-learned potential, ±0.04 eV)**

{"reaction": "2-(4-aminophenyl)pyridine (Nc1ccc(-c2ccccn2)cc1) + nitric acid (O[N+](=O)[O-]) = Nc1ccc(-c2cc([N+](=O)[O-])ccn2)cc1 + water (O)", "heat_of_reaction_ev": -1.262}
{"reaction": "2-(4-aminophenyl)pyridine (Nc1ccc(-c2ccccn2)cc1) + nitric acid (O[N+](=O)[O-]) = Nc1ccc(-c2ccccn2)cc1[N+](=O)[O-] + water (O)", "heat_of_reaction_ev": -1.428}
{"reaction": "NC(=O)c1cc([N+](=O)[O-])no1 + nitric acid (O[N+](=O)[O-]) = NC(=O)c1onc([N+](=O)[O-])c1[N+](=O)[O-] + water (O)", "heat_of_reaction_ev": -0.544}
{"reaction": "NC(=O)c1cc([N+](=O)[O-])no1 + water (O) = ammonia (N) + O=C(O)c1cc([N+](=O)[O-])no1", "heat_of_reaction_ev": 0.217}
{"reaction": "O=S(=O)(NCS)c1cccc(-c2ccccc2)c1 + nitric acid (O[N+](=O)[O-]) = O=[N+]([O-])c1cc(-c2ccccc2)cc(S(=O)(=O)NCS)c1 + water (O)", "heat_of_reaction_ev": -1.226}
{"reaction": "O=S(=O)(NCS)c1cccc(-c2ccccc2)c1 + chlorine (ClCl) = O=S(=O)(NCS)c1cccc(-c2ccccc2)c1Cl + hydrogen chloride (Cl)", "heat_of_reaction_ev": -1.093}
{"reaction": "O=C1CCC(Cl)CC1c1ccccc1 + hydroxylamine (NO) = ON=C1CCC(Cl)CC1c1ccccc1 + water (O)", "heat_of_reaction_ev": -0.454}
{"reaction": "O=C1CCC(Cl)CC1c1ccccc1 + chlorine (ClCl) = O=C1CCC(Cl)CC1(Cl)c1ccccc1 + hydrogen chloride (Cl)", "heat_of_reaction_ev": -1.169}
{"reaction": "CC(=O)CCC(=O)OC(C)CCC(C)=O + methanol (CO) = COC(C)(O)CCC(C)OC(=O)CCC(C)=O", "heat_of_reaction_ev": -0.332}
{"reaction": "CC(=O)CCC(=O)OC(C)CCC(C)=O + hydrogen cyanide (C#N) = CC(=O)CCC(C)OC(=O)CCC(C)(O)C#N", "heat_of_reaction_ev": -0.467}
{"reaction": "C#CCC(C=C)OCC=CCCl + hydrogen ([H][H]) = C#CCC(CC)OCC=CCCl", "heat_of_reaction_ev": -1.310}
{"reaction": "C#CCC(C=C)OCC=CCCl + hydrogen chloride (Cl) = C#CCC(C=C)OCCC(Cl)CCl", "heat_of_reaction_ev": -0.734}